Enthalpies of homolysis of C=Cc1c[nH]c(OC(C)=O)n1, computed (gas phase, 298.15 K, ±2 kJ/mol)

bond	radicals formed	enthalpy of homolysis (kJ/mol)
C-O	C=Cc1c[nH]c([O])n1 + acetyl radical, C[C]=O	269
N-H	C=CC1=C[N]C(OC(C)=O)=N1 + hydrogen atom, [H]	376
C-C	C=Cc1c[nH]c(O[C]=O)n1 + methyl radical, [CH3]	403
C-H	[CH2]C(=O)Oc1nc(C=C)c[nH]1 + hydrogen atom, [H]	410
C-O	C=Cc1c[nH][c]n1 + CC([O])=O	444
C-H	C=[C]c1c[nH]c(OC(C)=O)n1 + hydrogen atom, [H]	448
C-H	[CH]=Cc1c[nH]c(OC(C)=O)n1 + hydrogen atom, [H]	471
C-H	C=Cc1[c][nH]c(OC(C)=O)n1 + hydrogen atom, [H]	504
C-C	vinyl radical, [CH]=C + CC(=O)Oc1n[c]c[nH]1	517